Computed geometry (isolated molecules, Å, at the energy minimum)

50
C17H27N3O2Si
H 2.824 -1.085 -3.858
H -0.449 2.231 -0.561
H -3.018 3.358 0.141
H -0.706 4.308 1.552
H -2.350 4.096 2.128
C 3.412 -1.426 -0.598
H 2.678 2.113 -2.314
O 0.916 -0.001 -0.833
N 1.459 -3.652 2.187
C -0.601 0.066 0.974
C -0.162 -3.032 -0.003
H 4.317 -1.683 -1.151
H -4.710 0.063 0.171
H -3.576 1.656 1.629
H 1.089 1.388 0.688
C 1.933 -0.923 -3.249
H 3.459 1.834 -0.756
H -3.032 0.031 2.045
C 3.263 1.396 -1.737
H 1.277 -0.239 -3.788
H 2.867 -2.349 -0.395
C 0.828 0.338 0.538
H 0.686 -4.807 -0.874
H 1.511 -0.270 1.137
Si 2.377 -0.235 -1.586
C -3.003 0.797 1.271
C -3.657 0.280 0.003
C -1.552 1.236 1.042
C 0.658 -4.151 -0.016
C 1.451 -4.419 1.094
H 2.103 -5.282 1.111
C -1.558 3.628 1.546
H 1.416 -1.878 -3.147
H -0.794 -2.781 -0.844
H -3.162 -0.636 -0.336
C -0.156 -2.217 1.124
O -3.614 1.256 -1.029
C -2.274 1.526 -1.395
H 0.668 -1.977 3.093
H -0.061 2.228 2.300
C 0.665 -2.581 2.194
H 3.727 -1.005 0.358
H -2.312 2.236 -2.219
H -1.781 0.608 -1.737
C -1.137 2.250 2.125
H -1.624 2.021 3.072
H 4.226 1.271 -2.235
N -2.007 3.415 0.164
C -1.488 2.113 -0.240
N -1.026 -1.113 1.214

Structure: C[Si](C)(C)OC/C(=N\c1cccnc1)[C@@]12CCN[C@@H]1COCC2